# Calculated bond strengths (gas phase, 298.15 K, some bonds left out, machine-learned potential, ±0.02 eV)

## CC(C)(Br)CCl

| bond | radicals formed | bond dissociation enthalpy (eV) |
| --- | --- | --- |
| C-Br | C[C](C)CCl + bromine atom ([Br]) | 2.960 |
| C-Cl | [CH2]C(C)(C)Br + chlorine atom ([Cl]) | 3.581 |
| C-C | C[C](C)Br + [CH2]Cl | 3.769 |
| C-C | methyl radical ([CH3]) + C[C](Br)CCl | 3.819 |
| C-H | CC(C)(Br)[CH]Cl + hydrogen atom ([H]) | 4.187 |
| C-H | [CH2]C(C)(Br)CCl + hydrogen atom ([H]) | 4.346 |

## NC1=CC2C=CCC1C2

| bond | radicals formed | bond dissociation enthalpy (eV) |
| --- | --- | --- |
| N-H | [NH]C1=CC2C=CCC1C2 + hydrogen atom ([H]) | 3.643 |
| C-H | NC1=CC2C=C[CH]C1C2 + hydrogen atom ([H]) | 3.661 |
| C-H | NC1=CC2C=CC[C]1C2 + hydrogen atom ([H]) | 4.405 |
| C-H | NC1=CC2[CH]C1CC=C2 + hydrogen atom ([H]) | 4.461 |
| C-H | NC1=C[C]2C=CCC1C2 + hydrogen atom ([H]) | 4.476 |
| C-N | amino radical ([NH2]) + [C]1=CC2C=CCC1C2 | 4.613 |
| C-H | NC1=CC2C=[C]CC1C2 + hydrogen atom ([H]) | 4.720 |
| C-H | NC1=CC2[C]=CCC1C2 + hydrogen atom ([H]) | 4.757 |
| C-H | NC1=[C]C2C=CCC1C2 + hydrogen atom ([H]) | 4.983 |

## CCN1CCCCC1=O

| bond | radicals formed | bond dissociation enthalpy (eV) |
| --- | --- | --- |
| C-C | methyl radical ([CH3]) + [CH2]N1CCCCC1=O | 3.608 |
| C-H | CCN1[CH]CCCC1=O + hydrogen atom ([H]) | 3.919 |
| C-N | ethyl radical ([CH2]C) + O=C1CCCC[N]1 | 4.012 |
| C-H | CCN1CCC[CH]C1=O + hydrogen atom ([H]) | 4.059 |
| C-H | C[CH]N1CCCCC1=O + hydrogen atom ([H]) | 4.086 |
| C-H | CCN1CC[CH]CC1=O + hydrogen atom ([H]) | 4.294 |
| C-H | CCN1C[CH]CCC1=O + hydrogen atom ([H]) | 4.311 |
| C-H | [CH2]CN1CCCCC1=O + hydrogen atom ([H]) | 4.428 |

## CC(=O)NC(C)CCN

| bond | radicals formed | bond dissociation enthalpy (eV) |
| --- | --- | --- |
| C-C | CC(=O)N[CH]CCN + methyl radical ([CH3]) | 3.588 |
| C-C | [CH2]C(C)NC(C)=O + [CH2]N | 3.685 |
| C-C | C[CH]NC(C)=O + [CH2]CN | 3.731 |
| C-N | [CH2]CC(C)NC(C)=O + amino radical ([NH2]) | 3.806 |
| C-C | methyl radical ([CH3]) + CC(CCN)N[C]=O | 3.840 |
| C-H | CC(=O)NC(C)C[CH]N + hydrogen atom ([H]) | 3.975 |
| C-H | C[C](CCN)NC(C)=O + hydrogen atom ([H]) | 4.111 |
| C-N | CC([NH])=O + C[CH]CCN | 4.252 |
| C-H | [CH2]C(=O)NC(C)CCN + hydrogen atom ([H]) | 4.271 |
| C-N | acetyl radical (C[C]=O) + CC([NH])CCN | 4.277 |
| C-H | CC(=O)NC(C)[CH]CN + hydrogen atom ([H]) | 4.373 |
| N-H | CC(=O)NC(C)CC[NH] + hydrogen atom ([H]) | 4.391 |
| C-H | [CH2]C(CCN)NC(C)=O + hydrogen atom ([H]) | 4.462 |
| N-H | CC(=O)[N]C(C)CCN + hydrogen atom ([H]) | 4.674 |

## N#CC(Cl)CC1CC1

| bond | radicals formed | bond dissociation enthalpy (eV) |
| --- | --- | --- |
| C-Cl | N#C[CH]CC1CC1 + chlorine atom ([Cl]) | 3.131 |
| C-C | N#C[CH]Cl + [CH2]C1CC1 | 3.438 |
| C-H | N#C[C](Cl)CC1CC1 + hydrogen atom ([H]) | 3.849 |
| C-H | N#CC(Cl)[CH]C1CC1 + hydrogen atom ([H]) | 4.179 |
| C-C | [CH2]C(Cl)C#N + [CH]1CC1 | 4.347 |
| C-H | N#CC(Cl)C[C]1CC1 + hydrogen atom ([H]) | 4.626 |
| C-H | N#CC(Cl)CC1[CH]C1 + hydrogen atom ([H]) | 4.718 |
| C-C | [C]#N + Cl[CH]CC1CC1 | 4.906 |

## C=CC=C(C)O

| bond | radicals formed | bond dissociation enthalpy (eV) |
| --- | --- | --- |
| C-H | [CH2]C(O)=CC=C + hydrogen atom ([H]) | 3.618 |
| C-H | C=[C]C=C(C)O + hydrogen atom ([H]) | 4.304 |
| C-C | C=CC=[C]O + methyl radical ([CH3]) | 4.478 |
| C-H | C=C[C]=C(C)O + hydrogen atom ([H]) | 4.560 |
| C-O | C=CC=[C]C + hydroxyl radical ([OH]) | 4.752 |
| C-H | [CH]=CC=C(C)O + hydrogen atom ([H]) | 4.855 |
| C-C | vinyl radical ([CH]=C) + [CH]=C(C)O | 5.085 |

## C=C(C=CB(O)O)OC

| bond | radicals formed | bond dissociation enthalpy (eV) |
| --- | --- | --- |
| C-O | C=C([O])C=CB(O)O + methyl radical ([CH3]) | 2.826 |
| C-O | C=[C]C=CB(O)O + methoxy radical (C[O]) | 3.900 |
| C-H | [CH2]OC(=C)C=CB(O)O + hydrogen atom ([H]) | 4.264 |
| C-H | C=C([C]=CB(O)O)OC + hydrogen atom ([H]) | 4.507 |
| C-H | C=C(C=[C]B(O)O)OC + hydrogen atom ([H]) | 4.597 |
| C-H | [CH]=C(C=CB(O)O)OC + hydrogen atom ([H]) | 4.927 |
| C-C | C=[C]OC + [CH]=CB(O)O | 4.952 |
| O-H | C=C(C=CB([O])O)OC + hydrogen atom ([H]) | 4.993 |
| C-B | [CH]=CC(=C)OC + O[B]O | 5.109 |
| B-O | C=C(C=C[B]O)OC + hydroxyl radical ([OH]) | 6.480 |

## N#CC1CCN(N)C1

| bond | radicals formed | bond dissociation enthalpy (eV) |
| --- | --- | --- |
| N-N | N#CC1CC[N]C1 + amino radical ([NH2]) | 2.638 |
| N-H | N#CC1CCN([NH])C1 + hydrogen atom ([H]) | 3.551 |
| C-H | N#C[C]1CCN(N)C1 + hydrogen atom ([H]) | 3.874 |
| C-H | N#CC1C[CH]N(N)C1 + hydrogen atom ([H]) | 3.981 |
| C-H | N#CC1[CH]N(N)CC1 + hydrogen atom ([H]) | 3.990 |
| C-H | N#CC1[CH]CN(N)C1 + hydrogen atom ([H]) | 4.293 |
| C-C | [C]#N + NN1C[CH]CC1 | 5.120 |